Bonds broken and formed, calculated (isolated molecules, 298.15 K, bond dissociation enthalpies in kJ/mol, machine-learned potential, ±2 kJ/mol)

C#Cc1cc2ccc(C)cc2o1 + ClCl -> C#Cc1cc2c(Cl)cc(C)cc2o1 + Cl; broken C-H in C#Cc1cc2ccc(C)cc2o1 474.6, Cl-Cl in ClCl 242.0; formed C-Cl in C#Cc1cc2c(Cl)cc(C)cc2o1 409.2, H-Cl in Cl 431.1; ΔH 716.6 - 840.3 = -123.7 kJ/mol